Computed geometry (gas phase, Å, at the energy minimum)

33
C15H15NO2
C 1.78 0.11 0.03
H 2.54 -0.66 0.10
C -2.64 -3.26 0.49
O -5.20 -5.11 -1.12
H 3.65 5.18 0.89
H 4.26 0.94 0.53
N -4.28 -4.89 -0.35
C 2.24 1.46 0.26
C -3.66 -3.56 -0.39
C -0.60 0.63 -0.42
H 5.80 4.24 1.12
C 0.51 -0.27 -0.24
H -0.37 1.69 -0.49
C -3.55 -1.38 -1.34
H 6.06 2.41 0.97
C -2.49 -1.05 -0.49
H -3.90 -0.64 -2.05
H -2.60 1.09 -0.80
C 3.54 1.75 0.50
C -2.06 -2.00 0.44
C -4.14 -2.63 -1.31
C -1.90 0.29 -0.57
C 3.12 4.25 0.70
H 2.34 4.14 1.45
H 0.32 -1.33 -0.37
H -2.32 -4.01 1.20
H -4.94 -2.90 -1.97
C 5.38 3.26 0.95
C 4.07 3.09 0.73
O -3.83 -5.69 0.46
H -1.28 -1.75 1.15
H 1.52 2.26 0.23
H 2.63 4.33 -0.27
SMILES: C=C(C)/C=C/C=C\C=C/c1ccc([N+](=O)[O-])cc1

22
C9H9N3O
H -0.66 -3.84 0.31
H -1.67 0.32 0.46
N 0.85 1.22 0.16
C 0.98 -2.45 0.16
C -0.03 2.28 0.62
C -0.36 -2.80 0.29
N -0.77 2.41 -1.69
H 0.03 1.85 -1.89
H -2.35 -2.03 0.51
C -1.08 2.70 -0.41
H -1.43 2.65 -2.41
H -0.57 2.02 1.53
O -2.08 3.30 -0.06
H 1.81 1.35 0.42
C -1.30 -1.78 0.40
N 2.78 -4.31 -0.06
H 2.43 -0.88 0.02
H 0.57 3.16 0.83
C -0.92 -0.45 0.38
C 1.38 -1.12 0.13
C 0.43 -0.10 0.24
C 1.98 -3.48 0.04
SMILES: N#Cc1cccc(NCC(N)=O)c1

19
C7H7F3O2
F -2.74 0.29 -2.31
O -0.85 -0.28 -1.28
C -0.90 0.82 -0.36
C 2.99 -1.47 1.71
H 2.92 -2.29 1.00
H -2.70 -0.19 0.47
O -2.64 1.77 0.97
C 0.22 0.69 0.62
F -1.41 -1.18 -3.16
H 3.76 -1.52 2.46
F -0.87 0.91 -3.16
H 2.22 0.37 2.37
C -2.21 0.80 0.42
C 2.14 -0.44 1.65
H 0.28 1.49 1.34
H 1.00 -1.14 -0.07
C 1.08 -0.34 0.66
H -0.83 1.77 -0.90
C -1.46 -0.06 -2.46
SMILES: C=C/C=C/[C@H](C=O)OC(F)(F)F

19
C7H7F3O2
C 1.18 -1.13 1.51
F -1.88 2.74 0.03
O -0.74 1.51 -1.42
C -1.88 2.16 -1.17
H 3.03 -1.82 2.25
H 2.78 -0.60 0.17
O -1.55 -1.73 -0.35
H 1.54 -2.22 3.28
H -0.82 0.60 0.46
C 1.01 0.17 -0.60
C 1.71 -0.50 0.32
C -1.19 -0.85 -1.08
C 1.96 -1.76 2.40
F -2.95 1.35 -1.19
H 0.11 -1.10 1.67
F -2.04 3.09 -2.09
H 1.51 0.59 -1.47
H -1.32 -0.88 -2.17
C -0.47 0.39 -0.56
SMILES: C=C/C=C\[C@H](C=O)OC(F)(F)F

35
C10H14F3N5O3
C -0.86 0.89 -0.12
N 0.50 -1.98 -0.51
C 0.62 2.85 -0.08
O 0.68 0.34 -1.80
H -1.58 2.94 -0.02
C 0.62 -3.29 -0.11
H 0.13 -1.82 -1.43
H 1.47 1.39 1.31
C -1.32 0.68 1.32
N 1.12 -3.71 1.06
C 1.89 0.38 -2.40
H -0.81 1.38 1.99
H 1.09 3.42 -0.88
H -4.39 -0.06 0.78
H 1.48 -3.14 1.81
H -0.92 2.48 -1.58
H -1.08 -0.32 1.67
N 0.25 -4.33 -0.83
C -0.79 2.37 -0.50
F 2.35 1.62 -2.55
C -2.81 0.87 1.47
C 1.42 1.58 0.24
N 0.54 -5.41 -0.05
N 1.06 -5.06 1.07
F 1.77 -0.16 -3.60
H 2.45 1.60 -0.13
C 0.90 -0.92 0.25
O -3.44 -0.14 0.68
H -1.51 0.32 -0.78
H -3.09 0.77 2.52
O 1.38 -1.06 1.36
C 0.60 0.44 -0.35
H 0.58 3.50 0.79
H -3.12 1.86 1.12
F 2.82 -0.31 -1.72
SMILES: O=C(Nc1nnn[nH]1)[C@]1(OC(F)(F)F)CCC[C@@H]1CCO

23
C10H11NO
C 0.47 -1.70 2.84
C -0.10 0.03 1.62
C -0.92 0.89 -2.83
C 0.00 1.09 -0.61
C -1.09 1.13 -1.47
C 1.27 0.82 -1.12
H 1.26 -2.42 2.66
H 2.43 0.37 -2.87
H 0.61 1.97 1.27
H -2.08 1.33 -1.08
H 0.32 -1.64 3.92
H -1.78 0.92 -3.49
H 0.48 0.44 -4.40
H -1.14 1.78 1.07
H -0.66 -2.76 1.29
O -1.19 -0.78 1.46
H -1.64 -2.35 2.72
N 0.86 -0.38 2.34
C -0.18 1.32 0.88
C 1.44 0.58 -2.48
C 0.34 0.62 -3.34
C -0.82 -2.03 2.08
H 2.12 0.78 -0.45
SMILES: c1ccc(CC2=NCCO2)cc1